Reaction enthalpies from bond strengths, calculated (gas phase, 298.15 K, bond dissociation enthalpies in kJ/mol, ±1.9 kJ/mol):

NNc1nnc(Cl)[nH]1 + hydrogen ([H][H]) -> Nc1nnc(Cl)[nH]1 + ammonia (N): ΔH -163.7 kJ/mol
  broken: N-N in NNc1nnc(Cl)[nH]1 217.5, H-H in hydrogen ([H][H]) 435.4
  formed: N-H in Nc1nnc(Cl)[nH]1 368.0, N-H in ammonia (N) 448.6